Conformers (calculated, gas phase, atoms numbered as in the SMILES, hydrogens last, ±0.4 kJ/mol)

**CS(=O)(=O)CC(=O)/C=C\CS**

conformer: shape, relative energy (kJ/mol)
1: C1-S2-C5-C6 73°; S2-C5-C6-O7 -80°; C5-C6-C8-C9 -141°; C8-C9-C10-S11 108°; C9-C10-S11-H21 -60°, 0.00
2: C1-S2-C5-C6 67°; S2-C5-C6-O7 -90°; C5-C6-C8-C9 -170°; C8-C9-C10-S11 -92°; C9-C10-S11-H21 72°, 1.94
3: C1-S2-C5-C6 66°; S2-C5-C6-O7 -91°; C5-C6-C8-C9 161°; C8-C9-C10-S11 -121°; C9-C10-S11-H21 64°, 2.93
4: C1-S2-C5-C6 -66°; S2-C5-C6-O7 91°; C5-C6-C8-C9 -160°; C8-C9-C10-S11 119°; C9-C10-S11-H21 65°, 5.95
5: C1-S2-C5-C6 69°; S2-C5-C6-O7 -83°; C5-C6-C8-C9 -15°; C8-C9-C10-S11 -117°; C9-C10-S11-H21 74°, 7.90

**CS(=O)(=O)CC(=O)/C=C/C[N+](=O)[O-]**

1: C1-S2-C5-C6 -64°; S2-C5-C6-O7 88°; C5-C6-C8-C9 10°; C8-C9-C10-N11 124°; C9-C10-N11-O12 19°, 0.00
2: C1-S2-C5-C6 -67°; S2-C5-C6-O7 94°; C5-C6-C8-C9 -170°; C8-C9-C10-N11 -123°; C9-C10-N11-O12 -59°, 2.53
3: C1-S2-C5-C6 60°; S2-C5-C6-O7 -89°; C5-C6-C8-C9 -14°; C8-C9-C10-N11 -3°; C9-C10-N11-O12 -84°, 3.44